Calculated electron affinities of radicals (isolated molecules, 298.15 K, machine-learned potential, ±0.5 kcal/mol)

radical: anion | electron affinity (kcal/mol)
- N#Cc1cccnc1[NH]: N#Cc1cccnc1[NH-] | 63.7
- N#Cc1cccnc1[S]: N#Cc1cccnc1[S-] | 73.5
- N#Cc1ncccc1C([O])=O: N#Cc1ncccc1C(=O)[O-] | 97.0